Distorted molecules: calculated positions (Å) and forces (kcal/mol/Å, ±0.2); atoms in the order of the SMILES, hydrogens last

COC(=O)C[C@H](Cl)c1ccc(OC)cc1:

Energy above the relaxed shape: 7.8 kcal/mol

atom,x (Å),y (Å),z (Å),Fx (kcal/mol/Å),Fy (kcal/mol/Å),Fz (kcal/mol/Å)
C1,1.235,1.785,3.402,-19.3,-11.5,-8.3
O2,0.833,0.396,3.079,145.3,36.3,57.6
C3,-0.303,0.206,2.645,-95.6,-17.4,-37.4
O4,-1.103,1.087,2.452,-22.8,10.6,-6.7
C5,-0.572,-1.259,2.413,-7.1,-4.4,-2.5
C6,-1.456,-1.445,1.189,-0.5,-0.2,0.8
Cl7,-1.947,-3.179,1.120,-0.2,-0.6,-0.5
C8,-0.785,-1.026,-0.085,0.2,-0.1,0.0
C9,-1.258,0.074,-0.786,0.1,-0.4,0.3
C10,-0.624,0.521,-1.945,0.4,0.2,-0.2
C11,0.505,-0.147,-2.406,-0.7,0.6,-0.2
O12,1.200,0.197,-3.521,0.3,-0.6,0.0
C13,0.717,1.300,-4.262,-0.4,0.6,0.5
C14,0.990,-1.257,-1.708,0.5,0.0,-0.6
C15,0.351,-1.688,-0.563,-1.0,0.4,0.6
H16,1.118,2.389,2.507,-0.1,-0.7,0.8
H17,2.263,1.792,3.741,-0.9,-10.9,-1.8
H18,0.571,2.163,4.176,0.4,-0.9,-1.2
H19,0.365,-1.800,2.303,-0.2,0.1,-0.3
H20,-1.082,-1.645,3.298,0.1,-0.1,-0.6
H21,-2.378,-0.885,1.320,0.5,-0.1,0.0
H22,-2.127,0.605,-0.420,0.0,0.1,0.1
H23,-1.018,1.381,-2.464,0.0,-0.1,-0.1
H24,0.738,2.214,-3.665,-0.1,-0.2,-0.3
H25,1.383,1.406,-5.110,0.2,0.0,-0.2
H26,-0.300,1.123,-4.616,0.1,0.0,0.0
H27,1.863,-1.765,-2.089,0.2,-0.2,-0.1
H28,0.722,-2.560,-0.043,0.2,-0.4,0.2

C=C[C@H](S)S/C=C/CF:

Energy above the relaxed shape: 3.5 kcal/mol

atom,x (Å),y (Å),z (Å),Fx (kcal/mol/Å),Fy (kcal/mol/Å),Fz (kcal/mol/Å)
C1,1.086,-2.473,0.434,-73.9,-42.9,9.6
C2,0.086,-1.960,1.149,-1.9,-2.3,-0.6
C3,0.155,-0.619,1.797,0.8,0.1,0.0
S4,-0.167,-0.825,3.570,-0.1,0.4,0.2
S5,-1.115,0.508,1.137,-0.4,0.1,0.1
C6,-0.522,0.692,-0.498,0.2,-0.5,0.0
C7,-0.687,1.812,-1.207,-0.2,0.6,-0.3
C8,-0.313,1.899,-2.643,0.5,-0.4,-0.1
F9,0.609,2.926,-2.832,-0.1,-0.1,0.1
H10,0.999,-3.442,-0.036,-1.5,0.3,0.8
H11,1.944,-1.980,0.319,76.9,44.1,-10.3
H12,-0.848,-2.496,1.271,-0.1,0.4,0.3
H13,1.135,-0.169,1.650,-0.1,0.2,0.0
H14,-0.211,0.483,3.855,0.1,-0.4,0.0
H15,-0.071,-0.191,-0.942,0.0,0.2,-0.1
H16,-1.124,2.693,-0.754,0.0,0.0,0.0
H17,0.144,0.972,-2.988,0.0,0.0,0.2
H18,-1.173,2.131,-3.270,-0.2,0.1,0.0

CN(Cc1ccc(Cl)cc1)C(=O)CS:

Energy above the relaxed shape: 8.6 kcal/mol

atom,x (Å),y (Å),z (Å),Fx (kcal/mol/Å),Fy (kcal/mol/Å),Fz (kcal/mol/Å)
C1,-2.045,0.118,-0.677,8.2,2.9,30.3
N2,-0.812,-0.188,-1.346,6.7,23.8,-19.7
C3,-0.078,-1.341,-0.903,-24.5,-15.7,30.8
C4,0.482,-1.149,0.500,43.6,34.1,-27.9
C5,1.621,-0.251,0.649,-45.2,-38.3,-23.9
C6,2.126,-0.066,1.899,42.8,36.6,18.2
C7,1.594,-0.649,3.046,-40.8,-29.2,-25.0
Cl8,2.242,-0.390,4.605,4.4,3.2,3.9
C9,0.476,-1.500,2.877,16.2,5.1,11.7
C10,-0.050,-1.754,1.608,-5.4,2.1,5.3
C11,-0.131,0.728,-2.120,-50.6,14.6,9.0
O12,0.981,0.554,-2.529,37.3,-8.6,-9.9
C13,-0.863,2.043,-2.477,54.9,7.7,-18.4
S14,-0.760,3.224,-1.106,-4.6,1.7,3.1
H15,-2.623,-0.782,-0.571,-5.5,-11.8,0.7
H16,-1.878,0.536,0.340,-0.5,-5.7,-12.2
H17,-2.641,0.816,-1.211,-7.4,11.9,-11.7
H18,-0.788,-2.188,-0.874,6.8,5.1,-2.3
H19,0.667,-1.536,-1.635,17.4,-4.5,-8.9
H20,2.049,0.203,-0.259,-4.5,-4.3,15.9
H21,2.993,0.612,2.007,-11.8,-11.2,1.4
H22,0.045,-1.999,3.733,0.6,2.2,2.3
H23,-0.919,-2.398,1.473,5.5,0.6,5.8
H24,-0.332,2.491,-3.381,-16.2,-17.7,28.0
H25,-1.882,1.921,-2.713,-28.1,-3.1,-4.4
H26,0.573,3.258,-1.021,0.8,-1.5,-2.0

CO/C=C/CC=O:

Energy above the relaxed shape: 27.2 kcal/mol

atom,x (Å),y (Å),z (Å),Fx (kcal/mol/Å),Fy (kcal/mol/Å),Fz (kcal/mol/Å)
C1,-1.698,-1.804,0.660,0.1,-0.1,0.4
O2,-1.314,-0.775,1.553,-1.5,-0.8,0.3
C3,-0.305,0.017,1.135,0.4,0.9,0.4
C4,0.388,-0.070,-0.004,2.5,0.5,0.1
C5,1.471,0.912,-0.345,-3.5,-5.4,17.9
C6,1.030,1.787,-1.491,-183.3,-10.5,365.5
O7,1.502,1.816,-2.442,197.8,12.9,-397.3
H8,-2.517,-2.330,1.136,0.0,0.1,0.0
H9,-2.029,-1.385,-0.291,0.0,0.0,-0.2
H10,-0.870,-2.492,0.483,0.0,0.1,0.0
H11,-0.089,0.781,1.871,0.0,-0.7,-0.4
H12,0.172,-0.836,-0.736,-0.4,-0.4,0.2
H13,1.665,1.559,0.516,0.1,-1.0,0.4
H14,2.399,0.417,-0.629,0.3,-0.2,-0.6
H15,0.132,2.400,-1.288,-12.6,4.5,13.2